# Proton affinities of Cc1ccc(S(C)(=O)=O)s1, computed (isolated molecules, 298.15 K, ±2 kJ/mol)

ion formed: atom; proton affinity (kJ/mol)
Cc1ccc(S(C)(=O)=[OH+])s1: O; 831.7